# Bond lengths and angles, calculated (gas phase, atoms numbered as in the SMILES, hydrogens last)

## NC[C@@H]1SC[C@@H](C(=O)O)[C@H]2CCNC[C@@]12CNc1ccccc1

| bond | length (Å) |
| --- | --- |
| N1-C2 | 1.466 |
| C2-C3 | 1.533 |
| C3-S4 | 1.830 |
| S4-C5 | 1.801 |
| C5-C6 | 1.522 |
| C6-C7 | 1.516 |
| C7=O8 | 1.203 |
| C7-O9 | 1.350 |
| C6-C10 | 1.530 |
| C10-C11 | 1.533 |
| C11-C12 | 1.518 |
| C12-N13 | 1.457 |
| N13-C14 | 1.457 |
| C14-C15 | 1.544 |
| C15-C16 | 1.535 |
| C16-N17 | 1.451 |
| N17-C18 | 1.384 |
| C18:C19 | 1.399 |
| C19:C20 | 1.393 |
| C20:C21 | 1.388 |
| C21:C22 | 1.394 |
| C22:C23 | 1.384 |
| C15-C3 | 1.551 |
| C23:C18 | 1.404 |
| C15-C10 | 1.554 |

| angle | value (degrees) |
| --- | --- |
| N1-C2-C3 | 113.0 |
| C2-C3-S4 | 101.0 |
| C2-C3-C15 | 117.7 |
| S4-C3-C15 | 113.7 |
| C3-S4-C5 | 103.6 |
| S4-C5-C6 | 110.9 |
| C5-C6-C7 | 112.8 |
| C5-C6-C10 | 112.3 |
| C7-C6-C10 | 110.4 |
| C6-C7-O8 | 125.5 |
| C6-C7-O9 | 112.4 |
| O8-C7-O9 | 122.1 |
| C6-C10-C11 | 111.5 |
| C6-C10-C15 | 113.7 |

## NC[C@@H](Cc1ccncc1)C(N)=O

| bond | length (Å) |
| --- | --- |
| N1-C2 | 1.467 |
| C2-C3 | 1.529 |
| C3-C4 | 1.536 |
| C4-C5 | 1.506 |
| C5:C6 | 1.395 |
| C6:C7 | 1.389 |
| C7:N8 | 1.337 |
| N8:C9 | 1.334 |
| C9:C10 | 1.390 |
| C3-C11 | 1.533 |
| C11-N12 | 1.349 |
| C11=O13 | 1.220 |
| C10:C5 | 1.393 |

| angle | value (degrees) |
| --- | --- |
| N1-C2-C3 | 111.8 |
| C2-C3-C4 | 111.2 |
| C2-C3-C11 | 115.1 |
| C4-C3-C11 | 110.4 |
| C3-C4-C5 | 113.5 |
| C4-C5-C6 | 122.0 |
| C4-C5-C10 | 121.1 |
| C6-C5-C10 | 116.9 |
| C5-C6-C7 | 119.1 |
| C6-C7-N8 | 124.2 |
| C7-N8-C9 | 116.4 |
| N8-C9-C10 | 123.8 |
| C9-C10-C5 | 119.6 |
| C3-C11-N12 | 115.7 |

## COOC(=O)Cc1ccc(C#N)cc1

| bond | length (Å) |
| --- | --- |
| C1-O2 | 1.420 |
| O2-O3 | 1.440 |
| O3-C4 | 1.362 |
| C4=O5 | 1.195 |
| C4-C6 | 1.511 |
| C6-C7 | 1.509 |
| C7:C8 | 1.393 |
| C8:C9 | 1.388 |
| C9:C10 | 1.394 |
| C10-C11 | 1.434 |
| C11#N12 | 1.158 |
| C10:C13 | 1.397 |
| C13:C14 | 1.386 |
| C14:C7 | 1.396 |

| angle | value (degrees) |
| --- | --- |
| C1-O2-O3 | 106.6 |
| O2-O3-C4 | 110.8 |
| O3-C4-O5 | 125.4 |
| O3-C4-C6 | 108.5 |
| O5-C4-C6 | 126.0 |
| C4-C6-C7 | 109.9 |
| C6-C7-C8 | 120.4 |
| C6-C7-C14 | 120.2 |
| C8-C7-C14 | 119.3 |
| C7-C8-C9 | 120.7 |
| C8-C9-C10 | 119.6 |
| C9-C10-C11 | 119.9 |
| C9-C10-C13 | 120.2 |
| C11-C10-C13 | 119.9 |

## O=S(=O)(OCCO)c1ccccc1

| bond | length (Å) |
| --- | --- |
| O1=S2 | 1.417 |
| S2=O3 | 1.430 |
| S2-O4 | 1.575 |
| O4-C5 | 1.453 |
| C5-C6 | 1.514 |
| C6-O7 | 1.406 |
| S2-C8 | 1.755 |
| C8:C9 | 1.390 |
| C9:C10 | 1.391 |
| C10:C11 | 1.390 |
| C11:C12 | 1.393 |
| C12:C13 | 1.388 |
| C13:C8 | 1.393 |

| angle | value (degrees) |
| --- | --- |
| O1-S2-O3 | 120.6 |
| O1-S2-O4 | 104.6 |
| O1-S2-C8 | 109.7 |
| O3-S2-O4 | 109.4 |
| O3-S2-C8 | 107.9 |
| O4-S2-C8 | 103.3 |
| S2-O4-C5 | 120.6 |
| O4-C5-C6 | 113.3 |
| C5-C6-O7 | 114.4 |
| S2-C8-C9 | 119.8 |
| S2-C8-C13 | 118.6 |
| C9-C8-C13 | 121.7 |
| C8-C9-C10 | 118.9 |
| C9-C10-C11 | 120.1 |

## CC(=O)OCC1CC1

| bond | length (Å) |
| --- | --- |
| C1-C2 | 1.500 |
| C2=O3 | 1.205 |
| C2-O4 | 1.345 |
| O4-C5 | 1.442 |
| C5-C6 | 1.494 |
| C6-C7 | 1.502 |
| C7-C8 | 1.502 |
| C8-C6 | 1.504 |

| angle | value (degrees) |
| --- | --- |
| C1-C2-O3 | 125.1 |
| C1-C2-O4 | 110.7 |
| O3-C2-O4 | 124.2 |
| C2-O4-C5 | 116.4 |
| O4-C5-C6 | 111.2 |
| C5-C6-C7 | 119.3 |
| C5-C6-C8 | 117.9 |
| C7-C6-C8 | 60.0 |
| C6-C7-C8 | 60.1 |
| C7-C8-C6 | 60.0 |